Heats of reaction, calculated (gas phase, 298.15 K, ±0.8 kcal/mol):

reaction,type,heat of reaction (kcal/mol)
CC(=O)OC([SiH3])CC1CO1 + ClCl = CC(=O)OC([SiH3])CC1OC1Cl + Cl,chlorination of a saturated carbon,-30.2
CC(=O)OC([SiH3])CC1CO1 + O = CC(=O)O + OC([SiH3])CC1CO1,hydrolysis of the C(=O)-O bond,3.9
CC(=O)OC([SiH3])CC1CO1 + C = CC(=O)OC(C)[SiH3] + CC1CO1,exchange of groups with methane,3.1
CC(=O)OC([SiH3])CC1CO1 + O = CC(=O)OC([SiH3])CC(O)CO,opening of the epoxide with water,-21.1
CC(=O)OC([SiH3])CC1CO1 + C = CC(=O)OC[SiH3] + CCC1CO1,exchange of groups with methane,5.7
CC(=O)OC([SiH3])CC1CO1 + ClCl = O=C(CCl)OC([SiH3])CC1CO1 + Cl,chlorination of a saturated carbon,-22.6
CC(=O)OCC(OC(C)=O)c1ccc(F)cc1 + O = CC(=O)O + CC(=O)OCC(O)c1ccc(F)cc1,hydrolysis of the C(=O)-O bond,2.6
CC(=O)OCC(OC(C)=O)c1ccc(F)cc1 + O[N+](=O)[O-] = CC(=O)OCC(OC(C)=O)c1ccc(F)c([N+](=O)[O-])c1 + O,nitration of the aromatic ring with nitric acid,-22.0
CC(=O)OCC(OC(C)=O)c1ccc(F)cc1 + ClCl = CC(=O)OCC(OC(C)=O)c1ccc(F)c(Cl)c1 + Cl,chlorination of the aromatic ring,-27.7
CC(=O)OCC(OC(C)=O)c1ccc(F)cc1 + ClCl = CC(=O)OC(Cl)C(OC(C)=O)c1ccc(F)cc1 + Cl,chlorination of a saturated carbon,-29.0
CC(=O)OCC(OC(C)=O)c1ccc(F)cc1 + C = CC + CC(=O)OC(COC=O)c1ccc(F)cc1,exchange of groups with methane,9.9
CC(=O)OCC(OC(C)=O)c1ccc(F)cc1 + O = CC(=O)O + CC(=O)OC(CO)c1ccc(F)cc1,hydrolysis of the C(=O)-O bond,3.0
CC(=O)OCC(OC(C)=O)c1ccc(F)cc1 + O[N+](=O)[O-] = CC(=O)OCC(OC(C)=O)c1ccc(F)cc1[N+](=O)[O-] + O,nitration of the aromatic ring with nitric acid,-26.3
CC(=O)OCC(OC(C)=O)c1ccc(F)cc1 + C = CC + CC(=O)OCC(OC=O)c1ccc(F)cc1,exchange of groups with methane,9.2
CC(=O)OCC(S)OC(C)=O + ClCl = CC(=O)OCC(S)(Cl)OC(C)=O + Cl,chlorination of a saturated carbon,-23.5
CC(=O)OCC(S)OC(C)=O + O = CC(=O)O + CC(=O)OC(S)CO,hydrolysis of the C(=O)-O bond,3.1
CC(=O)OCC(S)OC(C)=O + O = CC(=O)O + CC(=O)OCC(O)S,hydrolysis of the C(=O)-O bond,1.4
CC(=O)OCC(S)OC(C)=O + ClCl = CC(=O)OC(S)C(Cl)OC(C)=O + Cl,chlorination of a saturated carbon,-27.3
CC(=O)OCC(S)OC(C)=O + C = CC(=O)OCS + CCOC(C)=O,exchange of groups with methane,4.2
CCC(CCN)OC(C)=O + C = CCC(C)OC(C)=O + CCN,exchange of groups with methane,3.3
CCC(CCN)OC(C)=O + C = CC + CC(=O)OC(C)CCN,exchange of groups with methane,2.0
CCC(CCN)OC(C)=O + O = CC(=O)O + CCC(O)CCN,hydrolysis of the C(=O)-O bond,2.0
CCC(CCN)OC(C)=O + ClCl = CC(=O)OC(CCN)C(C)Cl + Cl,chlorination of a saturated carbon,-29.7
CCC(CCN)OC(C)=O + ClCl = CC(=O)OC(CCN)CCCl + Cl,chlorination of a saturated carbon,-27.1
CCC(Cc1ccc(C(F)(F)F)cc1)OC(C)=O + ClCl = CCC(Cc1ccc(C(F)(F)F)cc1)OC(=O)CCl + Cl,chlorination of a saturated carbon,-22.9
CCC(Cc1ccc(C(F)(F)F)cc1)OC(C)=O + O = CC(=O)O + CCC(O)Cc1ccc(C(F)(F)F)cc1,hydrolysis of the C(=O)-O bond,3.8
CCC(Cc1ccc(C(F)(F)F)cc1)OC(C)=O + ClCl = CCC(Cc1ccc(C(F)(F)F)c(Cl)c1)OC(C)=O + Cl,chlorination of the aromatic ring,-26.3
CCC(Cc1ccc(C(F)(F)F)cc1)OC(C)=O + ClCl = CCC(Cl)(Cc1ccc(C(F)(F)F)cc1)OC(C)=O + Cl,chlorination of a saturated carbon,-27.4
CCC(Cc1ccc(C(F)(F)F)cc1)OC(C)=O + O[N+](=O)[O-] = CCC(Cc1ccc(C(F)(F)F)c([N+](=O)[O-])c1)OC(C)=O + O,nitration of the aromatic ring with nitric acid,-22.5
CCC(Cc1ccc(C(F)(F)F)cc1)OC(C)=O + O[N+](=O)[O-] = CCC(Cc1ccc(C(F)(F)F)cc1[N+](=O)[O-])OC(C)=O + O,nitration of the aromatic ring with nitric acid,-26.9
CCC(Cc1ccc(C(F)(F)F)cc1)OC(C)=O + C = CCC(Cc1ccc(C)cc1)OC(C)=O + FC(F)F,exchange of groups with methane,5.7
CCC(Cc1ccc(C(F)(F)F)cc1)OC(C)=O + ClCl = CCC(Cc1ccc(C(F)(F)F)cc1Cl)OC(C)=O + Cl,chlorination of the aromatic ring,-28.7
CCC(Cc1ccncc1)OC(C)=O + C = CCCOC(C)=O + CCc1ccncc1,exchange of groups with methane,7.0
CCC(Cc1ccncc1)OC(C)=O + ClCl = CCC(Cc1ccncc1Cl)OC(C)=O + Cl,chlorination of the aromatic ring,-28.7
CCC(Cc1ccncc1)OC(C)=O + ClCl = CCC(OC(C)=O)C(Cl)c1ccncc1 + Cl,chlorination of a saturated carbon,-27.7
CCC(Cc1ccncc1)OC(C)=O + ClCl = CC(=O)OC(Cc1ccncc1)C(C)Cl + Cl,chlorination of a saturated carbon,-29.9
CCC(Cc1ccncc1)OC(C)=O + C = CC + CC(=O)OC(C)Cc1ccncc1,exchange of groups with methane,2.8
CCC(Cc1ccncc1)OC(C)=O + O[N+](=O)[O-] = CCC(Cc1ccncc1[N+](=O)[O-])OC(C)=O + O,nitration of the aromatic ring with nitric acid,-27.3
CCC(Cc1ccncc1)OC(C)=O + O = CC(=O)O + CCC(O)Cc1ccncc1,hydrolysis of the C(=O)-O bond,3.6
CCC(Cc1ccncc1)OC(C)=O + O[N+](=O)[O-] = CCC(Cc1ccnc([N+](=O)[O-])c1)OC(C)=O + O,nitration of the aromatic ring with nitric acid,-29.1
CCCC(C)OC(C)=O + C = CCCC + CCOC(C)=O,exchange of groups with methane,6.6
CCCC(C)OC(C)=O + ClCl = CCCC(C)(Cl)OC(C)=O + Cl,chlorination of a saturated carbon,-28.5
CCCC(C)OC(C)=O + O = CC(=O)O + CCCC(C)O,hydrolysis of the C(=O)-O bond,4.5
CCCC(C)OC(C)=O + ClCl = CCC(Cl)C(C)OC(C)=O + Cl,chlorination of a saturated carbon,-30.2
CCCC(C)OC(C)=O + C = CC(=O)OC(C)C + CCC,exchange of groups with methane,2.7
CCCC(OC(C)=O)OC(C)=O + C = CC(=O)OC(C)OC(C)=O + CCC,exchange of groups with methane,2.7
CCCC(OC(C)=O)OC(C)=O + ClCl = CCC(Cl)C(OC(C)=O)OC(C)=O + Cl,chlorination of a saturated carbon,-28.9
CCCC(OC(C)=O)OC(C)=O + O = CC(=O)O + CCCC(O)OC(C)=O,hydrolysis of the C(=O)-O bond,-1.9
CCCC(OC(C)=O)OC(C)=O + ClCl = CC(=O)OC(CC(C)Cl)OC(C)=O + Cl,chlorination of a saturated carbon,-31.0
CCCC(OC(C)=O)OC(C)=O + C = CC + CCC(OC(C)=O)OC(C)=O,exchange of groups with methane,2.6
COC(=O)C(CCC(C)=O)OC(C)=O + O = COC(=O)C(CCC(C)(O)O)OC(C)=O,hydration of the carbonyl group,-2.8
COC(=O)C(CCC(C)=O)OC(C)=O + ClCl = CC(=O)CCC(OC(C)=O)C(=O)OCCl + Cl,chlorination of a saturated carbon,-27.5
COC(=O)C(CCC(C)=O)OC(C)=O + ClCl = COC(=O)C(CCC(=O)CCl)OC(C)=O + Cl,chlorination of a saturated carbon,-22.8
COC(=O)C(CCC(C)=O)OC(C)=O + O = CC(=O)CCC(OC(C)=O)C(=O)O + CO,hydrolysis of the C(=O)-O bond,6.3
COC(=O)C(CCC(C)=O)OC(C)=O + NO = COC(=O)C(CCC(C)=NO)OC(C)=O + O,oxime formation,-8.4
COC(=O)C(CCC(C)=O)OC(C)=O + C#N = COC(=O)C(CCC(C)(O)C#N)OC(C)=O,addition of hydrogen cyanide to the carbonyl group,-8.2
COC(=O)C(CCC(C)=O)OC(C)=O + O = CC(=O)O + COC(=O)C(O)CCC(C)=O,hydrolysis of the C(=O)-O bond,1.8
COC(=O)C(CCC(C)=O)OC(C)=O + C = CC + COC(=O)C(CCC(C)=O)OC=O,exchange of groups with methane,10.4
COC(=O)CC(CC(C)=O)OC(C)=O + ClCl = COC(=O)CC(CC(=O)CCl)OC(C)=O + Cl,chlorination of a saturated carbon,-24.6
COC(=O)CC(CC(C)=O)OC(C)=O + [H][H] = COC(=O)CC(CC(C)O)OC(C)=O,hydrogenation of the C=O bond,-15.3
COC(=O)CC(CC(C)=O)OC(C)=O + CO = COC(=O)CC(CC(C)(O)OC)OC(C)=O,addition of methanol to the carbonyl group,-11.0
COC(=O)CC(CC(C)=O)OC(C)=O + CN = CN=C(C)CC(CC(=O)OC)OC(C)=O + O,imine formation with methylamine,-1.3
COC(=O)CC(CC(C)=O)OC(C)=O + O = CC(=O)O + COC(=O)CC(O)CC(C)=O,hydrolysis of the C(=O)-O bond,0.9
COC(=O)CC(CC(C)=O)OC(C)=O + O = CC(=O)CC(CC(=O)O)OC(C)=O + CO,hydrolysis of the C(=O)-O bond,5.9
COC(=O)CC(CC(C)=O)OC(C)=O + C = CC(=O)CCOC(C)=O + CCC(=O)OC,exchange of groups with methane,6.0
COC(=O)CC(CC(C)=O)OC(C)=O + O = COC(=O)CC(CC(C)(O)O)OC(C)=O,hydration of the carbonyl group,-7.0
COC(=O)CC(OC(C)=O)c1ccc(F)cc1 + O = CC(=O)O + COC(=O)CC(O)c1ccc(F)cc1,hydrolysis of the C(=O)-O bond,1.1
COC(=O)CC(OC(C)=O)c1ccc(F)cc1 + O[N+](=O)[O-] = COC(=O)CC(OC(C)=O)c1ccc(F)cc1[N+](=O)[O-] + O,nitration of the aromatic ring with nitric acid,-25.8
COC(=O)CC(OC(C)=O)c1ccc(F)cc1 + ClCl = COC(=O)CC(Cl)(OC(C)=O)c1ccc(F)cc1 + Cl,chlorination of a saturated carbon,-26.0
COC(=O)CC(OC(C)=O)c1ccc(F)cc1 + ClCl = COC(=O)CC(OC(C)=O)c1ccc(F)c(Cl)c1 + Cl,chlorination of the aromatic ring,-26.8
COC(=O)CC(OC(C)=O)c1ccc(F)cc1 + O[N+](=O)[O-] = COC(=O)CC(OC(C)=O)c1ccc(F)c([N+](=O)[O-])c1 + O,nitration of the aromatic ring with nitric acid,-23.7
COC(=O)CC(OC(C)=O)c1ccc(F)cc1 + C = CC + COC(=O)CC(OC=O)c1ccc(F)cc1,exchange of groups with methane,10.1
COC(=O)CC(OC(C)=O)c1ccc(F)cc1 + ClCl = COC(=O)C(Cl)C(OC(C)=O)c1ccc(F)cc1 + Cl,chlorination of a saturated carbon,-25.2
COC(=O)CC(OC(C)=O)c1ccc(F)cc1 + O = CC(=O)OC(CC(=O)O)c1ccc(F)cc1 + CO,hydrolysis of the C(=O)-O bond,5.0
COC(COC(F)(F)F)OC(C)=O + C = COC(C)OC(C)=O + COC(F)(F)F,exchange of groups with methane,2.4
COC(COC(F)(F)F)OC(C)=O + O = CC(=O)O + COC(O)COC(F)(F)F,hydrolysis of the C(=O)-O bond,0.6
COC(COC(F)(F)F)OC(C)=O + ClCl = COC(Cl)(COC(F)(F)F)OC(C)=O + Cl,chlorination of a saturated carbon,-27.9
COC(COC(F)(F)F)OC(C)=O + ClCl = COC(COC(F)(F)F)OC(=O)CCl + Cl,chlorination of a saturated carbon,-22.7